Bond dissociation enthalpy by substituent (calculated, isolated molecules, 298.15 K, machine-learned potential, ±0.5 kcal/mol)

substituent,molecule,product,bond dissociation enthalpy (kcal/mol)
isopropyl,CC(C)CNC(=O)NCC(C)C,CC(C)C[NH] + CC(C)CN[C]=O,93.3
methylsulfonyl,CC(C)CNC(=O)NCS(C)(=O)=O,CC(C)CN[C]=O + CS(=O)(=O)C[NH],96.4
ethynyl,C#CCNC(=O)NCC(C)C,C#CC[NH] + CC(C)CN[C]=O,93.7
methoxy,COCNC(=O)NCC(C)C,COC[NH] + CC(C)CN[C]=O,95.1
phenyl,CC(C)CNC(=O)NCc1ccccc1,CC(C)CN[C]=O + [NH]Cc1ccccc1,94.8
acetamido,CC(=O)NCNC(=O)NCC(C)C,CC(=O)NC[NH] + CC(C)CN[C]=O,97.4
ethyl,CCCNC(=O)NCC(C)C,CCC[NH] + CC(C)CN[C]=O,93.6
fluoro,CC(C)CNC(=O)NCF,CC(C)CN[C]=O + [NH]CF,93.7

substituent,molecule,product,bond dissociation enthalpy (kcal/mol)
methylsulfonyl,CS(=O)(=O)c1cocc1[N+](=O)[O-],CS(=O)(=O)c1co[c]c1[N+](=O)[O-] + [H],122.8
chloro,O=[N+]([O-])c1cocc1Cl,O=[N+]([O-])c1[c]occ1Cl + [H],122.4
aminomethyl,NCc1cocc1[N+](=O)[O-],NCc1co[c]c1[N+](=O)[O-] + [H],121.9
H,O=[N+]([O-])c1ccoc1,O=[N+]([O-])c1[c]occ1 + [H],122.5
hydroxymethyl,O=[N+]([O-])c1cocc1CO,O=[N+]([O-])c1[c]occ1CO + [H],122.1
isopropyl,CC(C)c1cocc1[N+](=O)[O-],CC(C)c1co[c]c1[N+](=O)[O-] + [H],121.8
nitro,O=[N+]([O-])c1cocc1[N+](=O)[O-],O=[N+]([O-])c1[c]occ1[N+](=O)[O-] + [H],123.2
acetyl,CC(=O)c1cocc1[N+](=O)[O-],CC(=O)c1co[c]c1[N+](=O)[O-] + [H],122.3

substituent,molecule,product,bond dissociation enthalpy (kcal/mol)
methyl,CCCCCCc1ccccc1,CCCC[CH]Cc1ccccc1 + [H],99.2
fluoro,FCCCCCc1ccccc1,FCCC[CH]Cc1ccccc1 + [H],99.4
carboxy,O=C(O)CCCCCc1ccccc1,O=C(O)CCC[CH]Cc1ccccc1 + [H],99.1
tert-butyl,CC(C)(C)CCCCCc1ccccc1,CC(C)(C)CCC[CH]Cc1ccccc1 + [H],98.2
carbamoyl,NC(=O)CCCCCc1ccccc1,NC(=O)CCC[CH]Cc1ccccc1 + [H],97.4
cyclopropyl,c1ccc(CCCCCC2CC2)cc1,[CH](CCCC1CC1)Cc1ccccc1 + [H],98.2
benzyl,c1ccc(CCCCCCc2ccccc2)cc1,[CH](CCCCc1ccccc1)Cc1ccccc1 + [H],98.7
amino,NCCCCCc1ccccc1,NCCC[CH]Cc1ccccc1 + [H],99.5